## Calculated tautomeric equilibria (gas phase, 298.15 K, machine-learned potential, ±0.4 kcal/mol)

tautomer A	tautomer B	ΔH (A to B) (kcal/mol)	ΔG (A to B) (kcal/mol)
N=C(O)C1=NC(=S)CS1	NC(=O)c1nc(S)cs1	-22.6	-23.9
NC(=O)C1=NC(=S)CS1	NC(=O)c1nc(S)cs1	-10.9	-11.7
N=C(O)c1nc(S)cs1	NC(=O)c1nc(S)cs1	-12.5	-13.1
COC(O)=NCC#N	COC(=O)NCC#N	-17.2	-17.6
OC(O)=C(Br)CS	O=C(O)C(Br)CS	-22.1	-21.7